**Calculated acidities (isolated molecules, 298.15 K, from a machine-learned potential, ±0.4 kcal/mol)**

**ethynyloxirane (C#CC1CO1)**

ion formed: atom; deprotonation enthalpy (kcal/mol)
[C-]#CC1CO1: C; 372.1

**propargylacetylene (C#CCC#C)**

[C-]#CCC#C: C; 376.7

**cyanomethylacetylene (C#CCC#N)**

C#C[CH-]C#N: C; 349.8
[C-]#CCC#N: C; 367.8

**(2-oxopropyl)acetylene (C#CCC(C)=O)**

C#CCC([CH2-])=O: C; 362.9
[C-]#CCC(C)=O: C; 372.2

**chloromethylacetylene (C#CCCl)**

[C-]#CCCl: C; 369.6

**hydroxymethylacetylene (C#CCO)**

C#CC[O-]: O; 371.2
[C-]#CCO: C; 372.4

**methoxymethylacetylene (C#CCOC)**

[C-]#CCOC: C; 374.7

**fluoroacetylene (C#CF)**

[C-]#CF: C; 373.3